Bond lengths and angles (calculated, isolated molecules, atoms numbered as in the SMILES, hydrogens last):

NC(=O)NCF

| bond | length (Å) |
| --- | --- |
| N1-C2 | 1.377 |
| C2=O3 | 1.211 |
| C2-N4 | 1.383 |
| N4-C5 | 1.403 |
| C5-F6 | 1.404 |
| N1-H7 | 1.005 |
| N1-H8 | 1.006 |
| N4-H9 | 1.003 |
| C5-H10 | 1.087 |
| C5-H11 | 1.085 |

| angle | value (degrees) |
| --- | --- |
| N1-C2-O3 | 123.9 |
| N1-C2-N4 | 114.3 |
| O3-C2-N4 | 121.7 |
| C2-N4-C5 | 124.7 |
| N4-C5-F6 | 112.0 |

CCO/N=C/c1cnc(SC[C@@]2(C)CCOC2)c2[nH]ccc12

| bond | length (Å) |
| --- | --- |
| C1-C2 | 1.512 |
| C2-O3 | 1.426 |
| O3-N4 | 1.393 |
| N4=C5 | 1.281 |
| C5-C6 | 1.452 |
| C6:C7 | 1.386 |
| C7:N8 | 1.351 |
| N8:C9 | 1.319 |
| C9-S10 | 1.762 |
| S10-C11 | 1.807 |
| C11-C12 | 1.533 |
| C12-C13 | 1.518 |
| C12-C14 | 1.532 |
| C14-C15 | 1.530 |
| C15-O16 | 1.432 |
| O16-C17 | 1.419 |
| C9:C18 | 1.401 |
| C18:N19 | 1.370 |
| N19:C20 | 1.372 |
| C20:C21 | 1.371 |
| C21:C22 | 1.427 |
| C22:C6 | 1.414 |
| C17-C12 | 1.528 |
| C22:C18 | 1.404 |
| C1-H23 | 1.088 |
| C1-H24 | 1.090 |
| C1-H25 | 1.089 |
| C2-H26 | 1.091 |
| C2-H27 | 1.088 |
| C5-H28 | 1.088 |
| C7-H29 | 1.083 |
| C11-H30 | 1.089 |
| C11-H31 | 1.090 |
| C13-H32 | 1.090 |
| C13-H33 | 1.090 |
| C13-H34 | 1.090 |
| C14-H35 | 1.091 |
| C14-H36 | 1.089 |
| C15-H37 | 1.090 |
| C15-H38 | 1.091 |
| C17-H39 | 1.090 |
| C17-H40 | 1.097 |
| N19-H41 | 1.003 |
| C20-H42 | 1.076 |
| C21-H43 | 1.074 |

| angle | value (degrees) |
| --- | --- |
| C1-C2-O3 | 112.1 |
| C2-O3-N4 | 108.7 |
| O3-N4-C5 | 110.3 |
| N4-C5-C6 | 121.3 |
| C5-C6-C7 | 118.8 |
| C5-C6-C22 | 124.7 |
| C7-C6-C22 | 116.5 |
| C6-C7-N8 | 125.6 |
| C7-N8-C9 | 118.4 |
| N8-C9-S10 | 121.7 |
| N8-C9-C18 | 120.6 |
| S10-C9-C18 | 117.7 |
| C9-S10-C11 | 102.2 |
| S10-C11-C12 | 115.2 |

CCO/N=C\c1cnc(SC[C@@]2(C)CCOC2)c2[nH]ccc12

| bond | length (Å) |
| --- | --- |
| C1-C2 | 1.508 |
| C2-O3 | 1.428 |
| O3-N4 | 1.386 |
| N4=C5 | 1.285 |
| C5-C6 | 1.460 |
| C6:C7 | 1.391 |
| C7:N8 | 1.353 |
| N8:C9 | 1.318 |
| C9-S10 | 1.760 |
| S10-C11 | 1.809 |
| C11-C12 | 1.532 |
| C12-C13 | 1.519 |
| C12-C14 | 1.533 |
| C14-C15 | 1.535 |
| C15-O16 | 1.434 |
| O16-C17 | 1.413 |
| C9:C18 | 1.400 |
| C18:N19 | 1.371 |
| N19:C20 | 1.370 |
| C20:C21 | 1.370 |
| C21:C22 | 1.430 |
| C22:C6 | 1.418 |
| C17-C12 | 1.529 |
| C22:C18 | 1.402 |
| C1-H23 | 1.088 |
| C1-H24 | 1.088 |
| C1-H25 | 1.089 |
| C2-H26 | 1.090 |
| C2-H27 | 1.091 |
| C5-H28 | 1.083 |
| C7-H29 | 1.076 |
| C11-H30 | 1.089 |
| C11-H31 | 1.090 |
| C13-H32 | 1.090 |
| C13-H33 | 1.092 |
| C13-H34 | 1.090 |
| C14-H35 | 1.090 |
| C14-H36 | 1.089 |
| C15-H37 | 1.092 |
| C15-H38 | 1.088 |
| C17-H39 | 1.098 |
| C17-H40 | 1.090 |
| N19-H41 | 1.003 |
| C20-H42 | 1.076 |
| C21-H43 | 1.075 |

| angle | value (degrees) |
| --- | --- |
| C1-C2-O3 | 106.9 |
| C2-O3-N4 | 108.6 |
| O3-N4-C5 | 113.3 |
| N4-C5-C6 | 132.5 |
| C5-C6-C7 | 126.3 |
| C5-C6-C22 | 117.7 |
| C7-C6-C22 | 116.0 |
| C6-C7-N8 | 124.7 |
| C7-N8-C9 | 119.6 |
| N8-C9-S10 | 121.7 |
| N8-C9-C18 | 120.4 |
| S10-C9-C18 | 117.9 |
| C9-S10-C11 | 102.4 |
| S10-C11-C12 | 115.0 |